Computed enthalpies of homolysis of CC(=O)C=CCS (gas phase, 298.15 K, ±1.8 kJ/mol)

{"bond": "C-H", "radicals_formed": "CC(=O)[C]=CCS + [H] (hydrogen atom)", "enthalpy_of_homolysis_kj_per_mol": 460.6}
{"bond": "C-H", "radicals_formed": "CC(=O)C=[C]CS + [H] (hydrogen atom)", "enthalpy_of_homolysis_kj_per_mol": 450.3}
{"bond": "C-H", "radicals_formed": "[CH2]C(=O)C=CCS + [H] (hydrogen atom)", "enthalpy_of_homolysis_kj_per_mol": 405.4}
{"bond": "C-C", "radicals_formed": "C[C]=O (acetyl radical) + [CH]=CCS", "enthalpy_of_homolysis_kj_per_mol": 404.0}
{"bond": "C-C", "radicals_formed": "[CH]=CC(C)=O + [CH2]S", "enthalpy_of_homolysis_kj_per_mol": 398.0}
{"bond": "S-H", "radicals_formed": "CC(=O)C=CC[S] + [H] (hydrogen atom)", "enthalpy_of_homolysis_kj_per_mol": 367.4}
{"bond": "C-C", "radicals_formed": "[CH3] (methyl radical) + O=[C]C=CCS", "enthalpy_of_homolysis_kj_per_mol": 353.5}
{"bond": "C-H", "radicals_formed": "CC(=O)C=C[CH]S + [H] (hydrogen atom)", "enthalpy_of_homolysis_kj_per_mol": 334.1}
{"bond": "C-S", "radicals_formed": "[CH2]C=CC(C)=O + [SH] (sulfanyl radical)", "enthalpy_of_homolysis_kj_per_mol": 241.2}